# Computed conformers (isolated molecules, atoms numbered as in the SMILES, hydrogens last, machine-learned potential, ±0.1 kcal/mol)

## CO[C@]12CCC[C@H]1S[C@@H]1CC[C@H]1C2

| conformer | shape | ΔE (kcal/mol) |
| --- | --- | --- |
| 1 | C1-O2-C3-C4 75°; O2 on C3 axial; C4 on C3 equatorial; C6 on C7 axial; C10 on C9 equatorial; C11 on C12 equatorial | 0.00 |
| 2 | C1-O2-C3-C4 -63°; O2 on C3 axial; C4 on C3 equatorial; C6 on C7 axial; C10 on C9 equatorial; C11 on C12 equatorial | 0.38 |
| 3 | C1-O2-C3-C4 -59° | 2.30 |

## CO[C@]12CCC[C@@H]1S[C@H]1CC[C@@H]1C2

| conformer | shape | ΔE (kcal/mol) |
| --- | --- | --- |
| 1 | C1-O2-C3-C4 -54° | 0.00 |
| 2 | C1-O2-C3-C4 58° | 1.77 |
| 3 | C1-O2-C3-C4 178° | 3.00 |